Computed isomers of C5H5NOS (gas phase, 298.15 K, from a machine-learned potential, ±0.18 kcal/mol):

| isomer | ΔH relative to the lowest isomer listed (kcal/mol) |
| --- | --- |
| O/N=C/c1cccs1 | 0.0 |
| O/N=C\c1cccs1 | 1.1 |